# Bond dissociation enthalpies (calculated, isolated molecules, 298.15 K, ±2 kJ/mol)

## CC(=O)OC(C)Cc1ccc(F)cc1

bond: radicals formed | bond dissociation enthalpy (kJ/mol)
C-C: C[CH]OC(C)=O + [CH2]c1ccc(F)cc1 | 326
C-C: CC(=O)O[CH]Cc1ccc(F)cc1 + methyl radical, [CH3] | 380
C-O: CC([O])=O + C[CH]Cc1ccc(F)cc1 | 382
C-H: CC(=O)OC(C)[CH]c1ccc(F)cc1 + hydrogen atom, [H] | 382
C-C: methyl radical, [CH3] + CC(Cc1ccc(F)cc1)O[C]=O | 394
C-H: [CH2]C(=O)OC(C)Cc1ccc(F)cc1 + hydrogen atom, [H] | 412
C-H: C[C](Cc1ccc(F)cc1)OC(C)=O + hydrogen atom, [H] | 415
C-O: acetyl radical, C[C]=O + CC([O])Cc1ccc(F)cc1 | 425
C-H: [CH2]C(Cc1ccc(F)cc1)OC(C)=O + hydrogen atom, [H] | 431
C-C: [CH2]C(C)OC(C)=O + Fc1cc[c]cc1 | 440
C-H: CC(=O)OC(C)Cc1[c]cc(F)cc1 + hydrogen atom, [H] | 472
C-H: CC(=O)OC(C)Cc1c[c]c(F)cc1 + hydrogen atom, [H] | 481
C-F: CC(=O)OC(C)Cc1cc[c]cc1 + fluorine atom, [F] | 530

## OCCCC(O)O

C-C: [CH2]O + [CH2]CC(O)O | 371
C-C: [CH2]CO + [CH2]C(O)O | 391
C-C: [CH2]CCO + O[CH]O | 393
C-H: O[CH]CCC(O)O + hydrogen atom, [H] | 398
C-H: OCCC[C](O)O + hydrogen atom, [H] | 405
C-O: hydroxyl radical, [OH] + [CH2]CCC(O)O | 405
C-H: OC[CH]CC(O)O + hydrogen atom, [H] | 413
C-H: OCC[CH]C(O)O + hydrogen atom, [H] | 415
C-O: O[CH]CCCO + hydroxyl radical, [OH] | 426
O-H: [O]C(O)CCCO + hydrogen atom, [H] | 446
O-H: [O]CCCC(O)O + hydrogen atom, [H] | 447

## CS(=O)(=O)c1cccc(CCCl)c1

C-S: methyl radical, [CH3] + O=[S](=O)c1cccc(CCCl)c1 | 302
C-C: [CH2]c1cccc(S(C)(=O)=O)c1 + [CH2]Cl | 322
C-S: C[S](=O)=O + ClCCc1c[c]ccc1 | 347
C-Cl: [CH2]Cc1cccc(S(C)(=O)=O)c1 + chlorine atom, [Cl] | 356
C-H: CS(=O)(=O)c1cccc([CH]CCl)c1 + hydrogen atom, [H] | 371
C-H: CS(=O)(=O)c1cccc(C[CH]Cl)c1 + hydrogen atom, [H] | 410
C-C: CS(=O)(=O)c1c[c]ccc1 + [CH2]CCl | 432
C-H: [CH2]S(=O)(=O)c1cccc(CCCl)c1 + hydrogen atom, [H] | 437
C-H: CS(=O)(=O)c1cc[c]c(CCCl)c1 + hydrogen atom, [H] | 472
C-H: CS(=O)(=O)c1c[c]cc(CCCl)c1 + hydrogen atom, [H] | 473
C-H: CS(=O)(=O)c1[c]c(CCCl)ccc1 + hydrogen atom, [H] | 478
C-H: CS(=O)(=O)c1[c]ccc(CCCl)c1 + hydrogen atom, [H] | 480